## Conformers (calculated, gas phase, atoms numbered as in the SMILES, hydrogens last, ±0.1 kcal/mol)

### CN(/C=C\[C@H]1CO1)CCl

conformer: shape | energy above the lowest (kcal/mol)
1: C1-N2-C3-C4 153°; C3-C4-C5-C6 131°; C1-N2-C8-Cl9 -69° | 0.00
2: C1-N2-C3-C4 -158°; C3-C4-C5-C6 -179°; C1-N2-C8-Cl9 -63° | 0.25
3: C1-N2-C3-C4 -165°; C3-C4-C5-C6 95°; C1-N2-C8-Cl9 70° | 0.68
4: C1-N2-C3-C4 22°; C3-C4-C5-C6 -151°; C1-N2-C8-Cl9 69° | 0.77
5: C1-N2-C3-C4 177°; C3-C4-C5-C6 68°; C1-N2-C8-Cl9 -70° | 1.38

### COC(=O)c1coc(N)n1

1: C1-O2-C3-O4 0°; O2-C3-C5-C6 -179°; O7-C8-N9-H15 -164° | 0.00
2: C1-O2-C3-O4 0°; O2-C3-C5-C6 1°; O7-C8-N9-H15 31° | 0.37
3: C1-O2-C3-O4 -169°; O2-C3-C5-C6 -168°; O7-C8-N9-H15 -30° | 7.45

### C#C[C@]1(Cl)CC[C@]2(/C=C/C(F)F)CSC[C@@H](C#N)[C@@H]21

1: C6-C7-C8-C9 19°; C8-C9-C10-F11 -123° | 0.00
2: C6-C7-C8-C9 -114°; C8-C9-C10-F11 130° | 0.89
3: C6-C7-C8-C9 -113°; C8-C9-C10-F11 -124° | 1.51
4: C6-C7-C8-C9 108°; C8-C9-C10-F11 -120° | 1.60
5: C6-C7-C8-C9 -119°; C8-C9-C10-F11 -120° | 2.01